Computed bond lengths and angles (isolated molecules, atoms numbered as in the SMILES, hydrogens last)

**CS[C@@H]1CN(CCO)[C@@H]1Cl**

{"bond": "C1-S2", "length_angstrom": 1.800}
{"bond": "S2-C3", "length_angstrom": 1.779}
{"bond": "C3-C4", "length_angstrom": 1.539}
{"bond": "C4-N5", "length_angstrom": 1.471}
{"bond": "N5-C6", "length_angstrom": 1.450}
{"bond": "C6-C7", "length_angstrom": 1.515}
{"bond": "C7-O8", "length_angstrom": 1.414}
{"bond": "N5-C9", "length_angstrom": 1.444}
{"bond": "C9-Cl10", "length_angstrom": 1.810}
{"bond": "C9-C3", "length_angstrom": 1.554}
{"bond": "C1-H11", "length_angstrom": 1.088}
{"bond": "C1-H12", "length_angstrom": 1.087}
{"bond": "C1-H13", "length_angstrom": 1.088}
{"bond": "C3-H14", "length_angstrom": 1.089}
{"bond": "C4-H15", "length_angstrom": 1.087}
{"bond": "C4-H16", "length_angstrom": 1.095}
{"bond": "C6-H17", "length_angstrom": 1.090}
{"bond": "C6-H18", "length_angstrom": 1.096}
{"bond": "C7-H19", "length_angstrom": 1.088}
{"bond": "C7-H20", "length_angstrom": 1.096}
{"bond": "O8-H21", "length_angstrom": 0.963}
{"bond": "C9-H22", "length_angstrom": 1.085}

{"angle": "C1-S2-C3", "value_degrees": 98.5}
{"angle": "S2-C3-C4", "value_degrees": 116.4}
{"angle": "S2-C3-C9", "value_degrees": 122.6}
{"angle": "C4-C3-C9", "value_degrees": 85.5}
{"angle": "C3-C4-N5", "value_degrees": 87.4}
{"angle": "C4-N5-C6", "value_degrees": 121.3}
{"angle": "C4-N5-C9", "value_degrees": 92.2}
{"angle": "C6-N5-C9", "value_degrees": 122.2}
{"angle": "N5-C6-C7", "value_degrees": 109.2}
{"angle": "C6-C7-O8", "value_degrees": 111.2}
{"angle": "N5-C9-Cl10", "value_degrees": 115.1}
{"angle": "N5-C9-C3", "value_degrees": 87.9}
{"angle": "Cl10-C9-C3", "value_degrees": 113.0}

**CS[C@@H]1CN[C@@](/C=C/C(C)(C)C)(NC(C)=O)S1**

{"bond": "C1-S2", "length_angstrom": 1.798}
{"bond": "S2-C3", "length_angstrom": 1.805}
{"bond": "C3-C4", "length_angstrom": 1.533}
{"bond": "C4-N5", "length_angstrom": 1.453}
{"bond": "N5-C6", "length_angstrom": 1.446}
{"bond": "C6-C7", "length_angstrom": 1.502}
{"bond": "C7=C8", "length_angstrom": 1.331}
{"bond": "C8-C9", "length_angstrom": 1.505}
{"bond": "C9-C10", "length_angstrom": 1.532}
{"bond": "C9-C11", "length_angstrom": 1.531}
{"bond": "C9-C12", "length_angstrom": 1.523}
{"bond": "C6-N13", "length_angstrom": 1.468}
{"bond": "N13-C14", "length_angstrom": 1.359}
{"bond": "C14-C15", "length_angstrom": 1.509}
{"bond": "C14=O16", "length_angstrom": 1.222}
{"bond": "C6-S17", "length_angstrom": 1.834}
{"bond": "S17-C3", "length_angstrom": 1.828}
{"bond": "C1-H18", "length_angstrom": 1.088}
{"bond": "C1-H19", "length_angstrom": 1.088}
{"bond": "C1-H20", "length_angstrom": 1.086}
{"bond": "C3-H21", "length_angstrom": 1.088}
{"bond": "C4-H22", "length_angstrom": 1.097}
{"bond": "C4-H23", "length_angstrom": 1.088}
{"bond": "N5-H24", "length_angstrom": 1.016}
{"bond": "C7-H25", "length_angstrom": 1.082}
{"bond": "C8-H26", "length_angstrom": 1.087}
{"bond": "C10-H27", "length_angstrom": 1.090}
{"bond": "C10-H28", "length_angstrom": 1.091}
{"bond": "C10-H29", "length_angstrom": 1.091}
{"bond": "C11-H30", "length_angstrom": 1.090}
{"bond": "C11-H31", "length_angstrom": 1.091}
{"bond": "C11-H32", "length_angstrom": 1.091}
{"bond": "C12-H33", "length_angstrom": 1.090}
{"bond": "C12-H34", "length_angstrom": 1.090}
{"bond": "C12-H35", "length_angstrom": 1.090}
{"bond": "N13-H36", "length_angstrom": 1.004}
{"bond": "C15-H37", "length_angstrom": 1.086}
{"bond": "C15-H38", "length_angstrom": 1.089}
{"bond": "C15-H39", "length_angstrom": 1.088}

{"angle": "C1-S2-C3", "value_degrees": 101.8}
{"angle": "S2-C3-C4", "value_degrees": 116.2}
{"angle": "S2-C3-S17", "value_degrees": 113.3}
{"angle": "C4-C3-S17", "value_degrees": 104.6}
{"angle": "C3-C4-N5", "value_degrees": 106.2}
{"angle": "C4-N5-C6", "value_degrees": 108.8}
{"angle": "N5-C6-C7", "value_degrees": 110.5}
{"angle": "N5-C6-N13", "value_degrees": 113.2}
{"angle": "N5-C6-S17", "value_degrees": 103.0}
{"angle": "C7-C6-N13", "value_degrees": 112.8}
{"angle": "C7-C6-S17", "value_degrees": 109.4}
{"angle": "N13-C6-S17", "value_degrees": 107.4}
{"angle": "C6-C7-C8", "value_degrees": 125.0}
{"angle": "C7-C8-C9", "value_degrees": 126.7}

**CS[C@@H]1CN[C@](/C=C/C(C)(C)C)(NC(C)=O)S1**

{"bond": "C1-S2", "length_angstrom": 1.804}
{"bond": "S2-C3", "length_angstrom": 1.803}
{"bond": "C3-C4", "length_angstrom": 1.530}
{"bond": "C4-N5", "length_angstrom": 1.453}
{"bond": "N5-C6", "length_angstrom": 1.448}
{"bond": "C6-C7", "length_angstrom": 1.501}
{"bond": "C7=C8", "length_angstrom": 1.331}
{"bond": "C8-C9", "length_angstrom": 1.505}
{"bond": "C9-C10", "length_angstrom": 1.532}
{"bond": "C9-C11", "length_angstrom": 1.523}
{"bond": "C9-C12", "length_angstrom": 1.532}
{"bond": "C6-N13", "length_angstrom": 1.467}
{"bond": "N13-C14", "length_angstrom": 1.359}
{"bond": "C14-C15", "length_angstrom": 1.509}
{"bond": "C14=O16", "length_angstrom": 1.222}
{"bond": "C6-S17", "length_angstrom": 1.836}
{"bond": "S17-C3", "length_angstrom": 1.821}
{"bond": "C1-H18", "length_angstrom": 1.087}
{"bond": "C1-H19", "length_angstrom": 1.088}
{"bond": "C1-H20", "length_angstrom": 1.088}
{"bond": "C3-H21", "length_angstrom": 1.089}
{"bond": "C4-H22", "length_angstrom": 1.096}
{"bond": "C4-H23", "length_angstrom": 1.089}
{"bond": "N5-H24", "length_angstrom": 1.016}
{"bond": "C7-H25", "length_angstrom": 1.081}
{"bond": "C8-H26", "length_angstrom": 1.086}
{"bond": "C10-H27", "length_angstrom": 1.091}
{"bond": "C10-H28", "length_angstrom": 1.091}
{"bond": "C10-H29", "length_angstrom": 1.090}
{"bond": "C11-H30", "length_angstrom": 1.090}
{"bond": "C11-H31", "length_angstrom": 1.090}
{"bond": "C11-H32", "length_angstrom": 1.090}
{"bond": "C12-H33", "length_angstrom": 1.091}
{"bond": "C12-H34", "length_angstrom": 1.091}
{"bond": "C12-H35", "length_angstrom": 1.090}
{"bond": "N13-H36", "length_angstrom": 1.004}
{"bond": "C15-H37", "length_angstrom": 1.086}
{"bond": "C15-H38", "length_angstrom": 1.088}
{"bond": "C15-H39", "length_angstrom": 1.089}

{"angle": "C1-S2-C3", "value_degrees": 98.9}
{"angle": "S2-C3-C4", "value_degrees": 114.6}
{"angle": "S2-C3-S17", "value_degrees": 108.4}
{"angle": "C4-C3-S17", "value_degrees": 105.3}
{"angle": "C3-C4-N5", "value_degrees": 105.3}
{"angle": "C4-N5-C6", "value_degrees": 108.1}
{"angle": "N5-C6-C7", "value_degrees": 110.6}
{"angle": "N5-C6-N13", "value_degrees": 113.4}
{"angle": "N5-C6-S17", "value_degrees": 102.9}
{"angle": "C7-C6-N13", "value_degrees": 112.9}
{"angle": "C7-C6-S17", "value_degrees": 109.3}
{"angle": "N13-C6-S17", "value_degrees": 107.1}
{"angle": "C6-C7-C8", "value_degrees": 124.8}
{"angle": "C7-C8-C9", "value_degrees": 126.6}

**CS[C@@H]1CN[C@](/C=C\C(C)(C)C)(NC(C)=O)S1**

{"bond": "C1-S2", "length_angstrom": 1.799}
{"bond": "S2-C3", "length_angstrom": 1.800}
{"bond": "C3-C4", "length_angstrom": 1.524}
{"bond": "C4-N5", "length_angstrom": 1.450}
{"bond": "N5-C6", "length_angstrom": 1.453}
{"bond": "C6-C7", "length_angstrom": 1.509}
{"bond": "C7=C8", "length_angstrom": 1.339}
{"bond": "C8-C9", "length_angstrom": 1.516}
{"bond": "C9-C10", "length_angstrom": 1.527}
{"bond": "C9-C11", "length_angstrom": 1.533}
{"bond": "C9-C12", "length_angstrom": 1.533}
{"bond": "C6-N13", "length_angstrom": 1.471}
{"bond": "N13-C14", "length_angstrom": 1.359}
{"bond": "C14-C15", "length_angstrom": 1.509}
{"bond": "C14=O16", "length_angstrom": 1.221}
{"bond": "C6-S17", "length_angstrom": 1.839}
{"bond": "S17-C3", "length_angstrom": 1.829}
{"bond": "C1-H18", "length_angstrom": 1.088}
{"bond": "C1-H19", "length_angstrom": 1.087}
{"bond": "C1-H20", "length_angstrom": 1.087}
{"bond": "C3-H21", "length_angstrom": 1.089}
{"bond": "C4-H22", "length_angstrom": 1.096}
{"bond": "C4-H23", "length_angstrom": 1.088}
{"bond": "N5-H24", "length_angstrom": 1.016}
{"bond": "C7-H25", "length_angstrom": 1.082}
{"bond": "C8-H26", "length_angstrom": 1.086}
{"bond": "C10-H27", "length_angstrom": 1.091}
{"bond": "C10-H28", "length_angstrom": 1.086}
{"bond": "C10-H29", "length_angstrom": 1.090}
{"bond": "C11-H30", "length_angstrom": 1.091}
{"bond": "C11-H31", "length_angstrom": 1.091}
{"bond": "C11-H32", "length_angstrom": 1.090}
{"bond": "C12-H33", "length_angstrom": 1.090}
{"bond": "C12-H34", "length_angstrom": 1.092}
{"bond": "C12-H35", "length_angstrom": 1.088}
{"bond": "N13-H36", "length_angstrom": 1.004}
{"bond": "C15-H37", "length_angstrom": 1.088}
{"bond": "C15-H38", "length_angstrom": 1.088}
{"bond": "C15-H39", "length_angstrom": 1.087}

{"angle": "C1-S2-C3", "value_degrees": 102.0}
{"angle": "S2-C3-C4", "value_degrees": 115.8}
{"angle": "S2-C3-S17", "value_degrees": 114.3}
{"angle": "C4-C3-S17", "value_degrees": 104.9}
{"angle": "C3-C4-N5", "value_degrees": 104.6}
{"angle": "C4-N5-C6", "value_degrees": 109.0}
{"angle": "N5-C6-C7", "value_degrees": 108.2}
{"angle": "N5-C6-N13", "value_degrees": 112.5}
{"angle": "N5-C6-S17", "value_degrees": 102.8}
{"angle": "C7-C6-N13", "value_degrees": 112.7}
{"angle": "C7-C6-S17", "value_degrees": 112.9}
{"angle": "N13-C6-S17", "value_degrees": 107.5}
{"angle": "C6-C7-C8", "value_degrees": 132.7}
{"angle": "C7-C8-C9", "value_degrees": 134.6}

**CS[C@@H]1CN[C@@H](N[Si](C)(C)C)[C@]1(C#N)C#Cc1nnn[nH]1**

{"bond": "C1-S2", "length_angstrom": 1.802}
{"bond": "S2-C3", "length_angstrom": 1.795}
{"bond": "C3-C4", "length_angstrom": 1.556}
{"bond": "C4-N5", "length_angstrom": 1.453}
{"bond": "N5-C6", "length_angstrom": 1.451}
{"bond": "C6-N7", "length_angstrom": 1.411}
{"bond": "N7-Si8", "length_angstrom": 1.741}
{"bond": "Si8-C9", "length_angstrom": 1.863}
{"bond": "Si8-C10", "length_angstrom": 1.862}
{"bond": "Si8-C11", "length_angstrom": 1.862}
{"bond": "C6-C12", "length_angstrom": 1.606}
{"bond": "C12-C13", "length_angstrom": 1.464}
{"bond": "C13#N14", "length_angstrom": 1.157}
{"bond": "C12-C15", "length_angstrom": 1.451}
{"bond": "C15#C16", "length_angstrom": 1.206}
{"bond": "C16-C17", "length_angstrom": 1.413}
{"bond": "C17:N18", "length_angstrom": 1.319}
{"bond": "N18:N19", "length_angstrom": 1.357}
{"bond": "N19:N20", "length_angstrom": 1.291}
{"bond": "N20:N21", "length_angstrom": 1.339}
{"bond": "C12-C3", "length_angstrom": 1.569}
{"bond": "N21:C17", "length_angstrom": 1.346}
{"bond": "C1-H22", "length_angstrom": 1.088}
{"bond": "C1-H23", "length_angstrom": 1.088}
{"bond": "C1-H24", "length_angstrom": 1.088}
{"bond": "C3-H25", "length_angstrom": 1.089}
{"bond": "C4-H26", "length_angstrom": 1.086}
{"bond": "C4-H27", "length_angstrom": 1.092}
{"bond": "N5-H28", "length_angstrom": 1.015}
{"bond": "C6-H29", "length_angstrom": 1.091}
{"bond": "N7-H30", "length_angstrom": 1.011}
{"bond": "C9-H31", "length_angstrom": 1.091}
{"bond": "C9-H32", "length_angstrom": 1.091}
{"bond": "C9-H33", "length_angstrom": 1.091}
{"bond": "C10-H34", "length_angstrom": 1.091}
{"bond": "C10-H35", "length_angstrom": 1.090}
{"bond": "C10-H36", "length_angstrom": 1.092}
{"bond": "C11-H37", "length_angstrom": 1.091}
{"bond": "C11-H38", "length_angstrom": 1.092}
{"bond": "C11-H39", "length_angstrom": 1.092}
{"bond": "N21-H40", "length_angstrom": 1.005}

{"angle": "C1-S2-C3", "value_degrees": 100.2}
{"angle": "S2-C3-C4", "value_degrees": 109.1}
{"angle": "S2-C3-C12", "value_degrees": 116.8}
{"angle": "C4-C3-C12", "value_degrees": 103.4}
{"angle": "C3-C4-N5", "value_degrees": 108.4}
{"angle": "C4-N5-C6", "value_degrees": 105.2}
{"angle": "N5-C6-N7", "value_degrees": 115.0}
{"angle": "N5-C6-C12", "value_degrees": 103.9}
{"angle": "N7-C6-C12", "value_degrees": 115.2}
{"angle": "C6-N7-Si8", "value_degrees": 127.1}
{"angle": "N7-Si8-C9", "value_degrees": 107.0}
{"angle": "N7-Si8-C10", "value_degrees": 107.3}
{"angle": "N7-Si8-C11", "value_degrees": 111.9}
{"angle": "C9-Si8-C10", "value_degrees": 111.5}

**CS[C@@H]1CN[C@@]2(Br)CC[C@H](C)[C@@H]12**

{"bond": "C1-S2", "length_angstrom": 1.801}
{"bond": "S2-C3", "length_angstrom": 1.803}
{"bond": "C3-C4", "length_angstrom": 1.534}
{"bond": "C4-N5", "length_angstrom": 1.458}
{"bond": "N5-C6", "length_angstrom": 1.406}
{"bond": "C6-Br7", "length_angstrom": 2.058}
{"bond": "C6-C8", "length_angstrom": 1.533}
{"bond": "C8-C9", "length_angstrom": 1.533}
{"bond": "C9-C10", "length_angstrom": 1.530}
{"bond": "C10-C11", "length_angstrom": 1.517}
{"bond": "C10-C12", "length_angstrom": 1.533}
{"bond": "C12-C3", "length_angstrom": 1.539}
{"bond": "C12-C6", "length_angstrom": 1.538}
{"bond": "C1-H13", "length_angstrom": 1.087}
{"bond": "C1-H14", "length_angstrom": 1.087}
{"bond": "C1-H15", "length_angstrom": 1.087}
{"bond": "C3-H16", "length_angstrom": 1.092}
{"bond": "C4-H17", "length_angstrom": 1.087}
{"bond": "C4-H18", "length_angstrom": 1.095}
{"bond": "N5-H19", "length_angstrom": 1.009}
{"bond": "C8-H20", "length_angstrom": 1.090}
{"bond": "C8-H21", "length_angstrom": 1.085}
{"bond": "C9-H22", "length_angstrom": 1.093}
{"bond": "C9-H23", "length_angstrom": 1.090}
{"bond": "C10-H24", "length_angstrom": 1.096}
{"bond": "C11-H25", "length_angstrom": 1.091}
{"bond": "C11-H26", "length_angstrom": 1.090}
{"bond": "C11-H27", "length_angstrom": 1.090}
{"bond": "C12-H28", "length_angstrom": 1.088}

{"angle": "C1-S2-C3", "value_degrees": 102.2}
{"angle": "S2-C3-C4", "value_degrees": 115.4}
{"angle": "S2-C3-C12", "value_degrees": 116.6}
{"angle": "C4-C3-C12", "value_degrees": 104.2}
{"angle": "C3-C4-N5", "value_degrees": 101.3}
{"angle": "C4-N5-C6", "value_degrees": 108.0}
{"angle": "N5-C6-Br7", "value_degrees": 111.1}
{"angle": "N5-C6-C8", "value_degrees": 116.4}
{"angle": "N5-C6-C12", "value_degrees": 104.2}
{"angle": "Br7-C6-C8", "value_degrees": 108.3}
{"angle": "Br7-C6-C12", "value_degrees": 108.4}
{"angle": "C8-C6-C12", "value_degrees": 108.1}
{"angle": "C6-C8-C9", "value_degrees": 103.6}
{"angle": "C8-C9-C10", "value_degrees": 104.0}